Bond strengths, calculated (isolated molecules, 298.15 K, some bonds left out, ±0.018 eV)

NC(O)Cl

bond	radicals formed	bond dissociation enthalpy (eV)
C-Cl	N[CH]O + [Cl]	3.658
C-N	[NH2] + O[CH]Cl	3.907
C-H	N[C](O)Cl + [H]	4.092
C-O	N[CH]Cl + [OH]	4.177
N-H	[NH]C(O)Cl + [H]	4.476
O-H	NC([O])Cl + [H]	4.680

O=C(O)C(O)Cl

bond	radicals formed	bond dissociation enthalpy (eV)
C-Cl	O=C(O)[CH]O + [Cl]	2.967
C-C	O=[C]O + O[CH]Cl	3.740
C-H	O=C(O)[C](O)Cl + [H]	3.849
C-O	O=C(O)[CH]Cl + [OH]	3.913
O-H	[O]C(Cl)C(=O)O + [H]	4.806
C-O	O=[C]C(O)Cl + [OH]	4.810

O=[N+]([O-])C(O)Cl

bond	radicals formed	bond dissociation enthalpy (eV)
C-N	O=[N+][O-] + O[CH]Cl	2.395
C-Cl	O=[N+]([O-])[CH]O + [Cl]	3.023
C-H	O=[N+]([O-])[C](O)Cl + [H]	3.937
C-O	O=[N+]([O-])[CH]Cl + [OH]	4.151
O-H	[O]C(Cl)[N+](=O)[O-] + [H]	4.972